Distorted molecules: calculated positions (Å) and forces (eV/Å, ±0.009); atoms in the order of the SMILES, hydrogens last

# Clc1ccc(BCCc2ccccc2)cc1

Energy above the relaxed shape: 0.592 eV

atom	x (Å)	y (Å)	z (Å)	Fx (eV/Å)	Fy (eV/Å)	Fz (eV/Å)
Cl1	5.004	1.034	0.284	-0.299	0.060	-0.178
C2	3.464	0.630	-0.410	-0.468	-1.187	0.604
C3	2.669	-0.350	0.247	0.916	0.316	0.676
C4	1.454	-0.748	-0.276	1.744	3.093	-2.391
C5	0.950	-0.141	-1.470	2.053	0.270	0.838
B6	-0.388	-0.471	-2.058	-1.978	-0.890	-0.012
C7	-1.431	-1.576	-1.478	2.135	1.520	1.938
C8	-2.501	-0.863	-0.582	0.010	0.847	-2.333
C9	-1.923	-0.170	0.595	-0.104	-1.359	1.025
C10	-1.538	1.142	0.548	0.195	0.231	0.795
C11	-0.928	1.729	1.653	0.636	1.118	0.757
C12	-0.665	1.031	2.834	-1.000	-2.008	-1.535
C13	-1.049	-0.353	2.874	-0.307	2.110	-0.970
C14	-1.715	-0.916	1.791	0.873	1.370	-0.620
C15	1.794	0.825	-2.083	-0.607	-0.854	0.254
C16	3.041	1.182	-1.604	-0.045	0.181	0.503
H17	3.027	-0.760	1.214	-0.236	0.283	-0.857
H18	0.910	-1.421	0.225	-1.996	-2.448	1.726
H19	-0.801	0.171	-2.976	0.122	0.115	-0.154
H20	-0.910	-2.284	-0.815	-0.077	-0.038	-0.263
H21	-1.855	-2.110	-2.267	-1.015	-0.814	-1.210
H22	-2.995	-0.122	-1.278	0.157	-0.607	0.930
H23	-3.217	-1.600	-0.298	-0.656	-0.400	0.305
H24	-1.744	1.723	-0.319	-0.010	0.379	-0.577
H25	-0.635	2.792	1.601	-0.205	-0.633	-0.023
H26	-0.191	1.456	3.679	0.363	0.533	0.531
H27	-0.901	-0.888	3.764	0.233	-0.768	0.926
H28	-1.968	-1.942	1.803	-0.404	-0.897	0.067
H29	1.454	1.264	-2.992	-0.232	0.345	-0.506
H30	3.632	1.936	-2.083	0.203	0.132	-0.248

Bond to hydrogen, length, relaxed length, force on H away from its neighbour:
C3–H17 1.110 1.080 -0.928
C4–H18 1.000 1.081 3.598
B6–H19 1.194 1.199 0.138
C7–H20 1.101 1.092 -0.170
C7–H21 1.043 1.094 1.745
C8–H22 1.130 1.091 -1.039
C8–H23 1.066 1.091 0.798
C10–H24 1.064 1.084 0.679
C11–H25 1.104 1.081 -0.663
C12–H26 1.058 1.081 0.801
C13–H27 1.049 1.082 1.210
C14–H28 1.057 1.084 0.968
C15–H29 1.065 1.083 0.648
C16–H30 1.071 1.081 0.316

# CO[C@@](O)(C[N+](=O)[O-])N(C)C

Energy above the relaxed shape: 9.905 eV

atom	x (Å)	y (Å)	z (Å)	Fx (eV/Å)	Fy (eV/Å)	Fz (eV/Å)
C1	-0.351	2.115	-0.937	7.849	8.165	3.467
O2	0.120	1.671	0.295	2.217	-4.513	-1.062
C3	0.450	-0.005	-0.240	-7.131	2.801	3.890
O4	1.180	-0.087	-1.269	-0.945	-0.630	-3.750
C5	0.895	-0.552	0.999	2.328	3.247	2.661
N6	2.185	0.164	1.281	-5.209	1.883	12.349
O7	2.909	0.365	0.466	6.935	1.525	-6.796
O8	2.340	0.671	2.575	-0.679	-2.318	-4.688
N9	-0.967	-0.566	-0.464	4.705	3.523	-1.506
C10	-0.761	-1.877	-1.014	-4.485	2.343	19.254
C11	-2.059	-0.229	0.497	7.072	-4.349	3.091
H12	0.303	2.018	-1.729	0.737	-1.028	-1.912
H13	-0.222	3.336	-0.708	-0.854	-2.536	-1.022
H14	-1.241	1.911	-0.890	-9.431	-2.087	-1.497
H15	2.092	0.062	-1.154	1.623	0.295	0.802
H16	1.319	-1.427	0.951	1.538	-5.596	-1.215
H17	0.450	-0.580	1.961	-1.584	0.845	0.183
H18	-0.382	-2.152	-1.717	9.085	-3.973	-14.035
H19	-1.674	-1.855	-1.188	-8.743	-2.544	-2.270
H20	-0.653	-2.769	-0.052	0.069	2.171	-2.546
H21	-1.841	-0.989	1.417	-0.862	1.262	-1.469
H22	-1.874	0.665	0.974	0.189	2.242	0.184
H23	-2.974	-0.447	0.226	-4.426	-0.725	-2.115

Bond to hydrogen, length, relaxed length, force on H away from its neighbour:
C1–H12 1.032 1.087 2.032
C1–H13 1.249 1.085 -2.755
C1–H14 0.914 1.089 9.569
O4–H15 0.931 0.968 1.736
C5–H16 0.974 1.087 5.760
C5–H17 1.060 1.083 0.809
C10–H18 0.845 1.084 17.051
C10–H19 0.930 1.088 8.951
C10–H20 1.316 1.100 -3.326
C11–H21 1.213 1.099 -2.060
C11–H22 1.030 1.086 2.065
C11–H23 0.979 1.088 4.884

# C/N=C(/C[C@@H]1CO1)OC

Energy above the relaxed shape: 8.031 eV

atom	x (Å)	y (Å)	z (Å)	Fx (eV/Å)	Fy (eV/Å)	Fz (eV/Å)
C1	1.633	1.828	0.864	19.813	16.077	-2.481
N2	0.745	1.199	1.118	-24.698	-16.853	4.310
C3	-0.202	0.743	0.244	4.853	1.310	2.464
C4	-1.355	-0.279	0.651	2.843	1.308	-16.940
C5	-0.992	-1.674	0.354	5.708	1.220	1.854
C6	0.305	-2.289	0.893	1.074	11.263	-2.486
O7	-0.015	-2.009	-0.562	0.413	-0.836	0.425
O8	0.214	1.121	-1.045	-1.951	-1.082	2.174
C9	-0.606	0.603	-2.038	6.547	-0.863	-4.227
H10	2.421	1.412	0.327	1.645	-1.192	-1.717
H11	1.443	2.770	0.337	-0.026	0.441	-0.556
H12	2.257	2.223	1.800	-0.846	-0.425	-1.093
H13	-2.166	-0.088	-0.226	0.927	0.089	2.928
H14	-1.477	-0.197	1.518	-2.963	1.842	12.741
H15	-1.710	-2.294	0.552	-4.486	-3.639	0.051
H16	1.196	-1.399	1.266	-2.876	-3.040	-0.958
H17	0.451	-3.204	1.098	0.744	-6.549	1.457
H18	-0.067	1.093	-2.992	-1.280	-1.447	1.545
H19	-1.498	0.990	-2.085	-5.108	1.752	0.336
H20	-0.516	-0.494	-2.137	-0.333	0.623	0.175

Bond to hydrogen, length, relaxed length, force on H away from its neighbour:
C1–H10 1.040 1.091 2.609
C1–H11 1.096 1.091 0.651
C1–H12 1.192 1.087 -1.442
C4–H13 1.210 1.090 -2.730
C4–H14 0.879 1.087 13.145
C5–H15 0.969 1.084 5.662
C6–H16 1.313 1.081 -4.283
C6–H17 0.949 1.081 6.744
C9–H18 1.200 1.085 -2.393
C9–H19 0.973 1.089 5.361
C9–H20 1.105 1.088 -0.661

# C#CC[C@@H]1CC[C@@H](CCO)C1

Energy above the relaxed shape: 5.023 eV

atom	x (Å)	y (Å)	z (Å)	Fx (eV/Å)	Fy (eV/Å)	Fz (eV/Å)
C1	-1.172	-3.273	1.030	9.602	4.488	1.962
C2	0.006	-2.693	1.248	-9.627	-5.591	-2.685
C3	1.307	-2.216	1.202	1.606	3.500	1.752
C4	1.238	-0.621	1.052	3.909	-1.157	-2.361
C5	0.415	0.070	2.042	4.536	6.349	-0.754
C6	-0.006	1.444	1.223	6.382	-4.364	-1.713
C7	-0.342	0.934	-0.157	1.494	-7.399	4.220
C8	-0.407	1.732	-1.220	-2.985	8.756	-5.320
C9	-0.932	1.215	-2.587	5.674	1.492	-2.582
O10	-2.138	0.596	-2.640	-0.383	-0.945	0.382
C11	0.745	-0.172	-0.361	0.120	-3.902	-1.184
H12	-2.077	-3.581	0.691	-2.157	-0.695	-0.448
H13	2.100	-2.593	0.579	-0.456	-0.595	-0.725
H14	1.685	-2.285	2.206	0.542	-0.362	0.672
H15	2.399	-0.343	1.117	-2.392	-0.180	0.076
H16	1.049	0.396	2.921	-1.154	-0.655	-0.629
H17	-0.347	-0.482	2.240	-5.070	-3.121	1.824
H18	1.048	1.937	1.123	-2.254	0.138	0.454
H19	-0.781	1.888	1.595	-3.871	3.375	2.659
H20	-1.181	0.258	-0.158	-1.154	0.214	0.683
H21	-1.130	2.652	-0.996	0.738	-1.479	-0.046
H22	0.494	2.357	-1.320	0.228	-0.571	-0.656
H23	0.035	0.583	-2.887	-2.673	0.143	0.076
H24	-0.858	2.060	-3.482	-0.216	-1.488	2.518
H25	-2.736	1.257	-2.312	-0.761	0.132	0.149
H26	1.596	0.093	-0.980	0.129	0.663	-0.004
H27	0.417	-1.264	-0.985	0.192	3.257	1.682

Bond to hydrogen, length, relaxed length, force on H away from its neighbour:
C1–H12 1.014 1.061 2.285
C3–H13 1.077 1.092 0.292
C3–H14 1.075 1.091 0.841
C4–H15 1.196 1.093 -2.361
C5–H16 1.132 1.090 -1.324
C5–H17 0.962 1.093 6.185
C6–H18 1.168 1.095 -2.015
C6–H19 0.968 1.089 5.672
C7–H20 1.077 1.093 0.764
C8–H21 1.191 1.096 -1.599
C8–H22 1.101 1.096 -0.078
C9–H23 1.194 1.090 -2.260
C9–H24 1.233 1.094 -2.860
O10–H25 0.950 0.958 0.622
C11–H26 1.085 1.093 0.265
C11–H27 1.300 1.089 -3.592

# CCN(CF)C(=O)O

Energy above the relaxed shape: 4.202 eV

atom	x (Å)	y (Å)	z (Å)	Fx (eV/Å)	Fy (eV/Å)	Fz (eV/Å)
C1	0.065	1.350	-1.407	7.061	-1.537	-2.742
C2	0.635	0.781	-0.148	10.510	8.355	-4.076
N3	0.086	-0.134	0.547	-0.852	-6.900	0.049
C4	-0.857	0.211	1.482	-0.919	-4.438	3.283
F5	-2.086	0.432	0.920	0.292	0.958	0.323
C6	0.260	-1.368	-0.061	-1.363	-5.489	-2.165
O7	0.886	-1.822	-1.139	-2.810	3.331	5.941
O8	-0.617	-2.356	0.670	2.655	1.112	-2.512
H9	-0.868	1.564	-1.363	-6.002	2.518	0.583
H10	0.863	2.232	-1.817	-2.666	-2.482	0.983
H11	0.038	0.458	-2.117	0.492	1.284	0.270
H12	1.172	1.651	0.440	-1.940	-1.198	-0.114
H13	1.814	0.460	-0.510	-3.103	0.030	0.701
H14	-0.968	-0.699	2.215	-0.108	1.636	-1.457
H15	-0.335	0.923	2.081	-0.931	1.750	0.133
H16	-0.425	-3.169	0.128	-0.319	1.072	0.802

Bond to hydrogen, length, relaxed length, force on H away from its neighbour:
C1–H9 0.958 1.087 6.433
C1–H10 1.258 1.089 -3.751
C1–H11 1.140 1.088 -1.184
C2–H12 1.179 1.090 -1.824
C2–H13 1.274 1.086 -3.077
C4–H14 1.174 1.083 -2.168
C4–H15 1.067 1.087 0.787
O8–H16 0.996 0.962 -1.373

# N#C[C@@H](C=O)/C=C/C(=O)O

Energy above the relaxed shape: 0.222 eV

atom	x (Å)	y (Å)	z (Å)	Fx (eV/Å)	Fy (eV/Å)	Fz (eV/Å)
N1	1.588	-0.040	-2.696	-0.176	0.671	1.703
C2	1.492	0.330	-1.587	0.255	-0.927	-2.051
C3	1.356	0.757	-0.208	0.625	0.658	-0.055
C4	1.023	2.286	-0.185	0.559	-1.157	0.449
O5	1.436	2.989	0.687	-0.045	0.418	0.031
C6	0.263	0.067	0.504	-0.872	-0.923	-0.239
C7	-0.603	-0.808	-0.025	0.876	-0.208	-1.063
C8	-1.604	-1.446	0.833	-2.039	-1.063	-0.751
O9	-1.834	-1.235	1.991	0.471	0.106	0.093
O10	-2.416	-2.336	0.103	2.498	1.713	-0.546
H11	2.308	0.570	0.325	-0.410	0.348	-0.218
H12	0.353	2.586	-0.987	-0.264	0.388	-0.271
H13	0.162	0.277	1.540	-0.001	0.337	0.797
H14	-0.511	-1.142	-1.081	-0.282	0.309	0.896
H15	-3.007	-2.692	0.730	-1.196	-0.671	1.222

Bond to hydrogen, length, relaxed length, force on H away from its neighbour:
C3–H11 1.107 1.090 -0.516
C4–H12 1.087 1.101 0.470
C6–H13 1.062 1.083 0.844
C7–H14 1.111 1.081 -0.968
O10–H15 0.932 0.967 1.836

# CC#C[C@@H]1C=C1OC(C)=O

Energy above the relaxed shape: 3.332 eV

atom	x (Å)	y (Å)	z (Å)	Fx (eV/Å)	Fy (eV/Å)	Fz (eV/Å)
C1	-1.907	-0.292	3.723	9.809	-8.699	-4.371
C2	-1.570	-0.544	2.314	-1.822	0.561	-2.308
C3	-1.573	-0.585	1.082	0.305	-0.758	-0.007
C4	-1.447	-0.872	-0.389	0.420	2.531	-0.561
C5	-0.263	-1.634	-0.925	0.699	-1.701	-1.475
C6	-0.181	-0.345	-1.247	0.811	-0.904	2.348
O7	0.657	0.786	-1.402	-1.740	-1.834	0.454
C8	1.908	0.543	-1.927	-2.460	-5.589	-0.939
C9	2.461	1.818	-2.227	2.326	-0.481	-2.531
O10	2.210	-0.633	-2.236	0.091	3.931	0.998
H11	-2.742	-0.169	4.021	-10.841	2.031	2.947
H12	-1.211	0.337	3.988	3.234	3.578	2.335
H13	-1.572	-1.388	4.182	-0.728	2.715	-0.464
H14	-2.311	-0.643	-1.062	0.274	-0.824	1.316
H15	0.076	-2.787	-1.036	-0.652	3.236	0.395
H16	2.635	2.365	-1.363	0.695	1.106	1.299
H17	1.847	2.351	-2.908	-1.096	0.486	-0.167
H18	3.305	1.561	-2.874	0.671	0.617	0.732

Bond to hydrogen, length, relaxed length, force on H away from its neighbour:
C1–H11 0.895 1.089 11.374
C1–H12 0.975 1.088 5.252
C1–H13 1.235 1.088 -2.780
C4–H14 1.119 1.086 -1.172
C5–H15 1.207 1.072 -3.311
C9–H16 1.037 1.089 1.782
C9–H17 1.061 1.087 0.986
C9–H18 1.094 1.082 -0.060

# C=CC[C@@H]1C[C@@H]1/C=C/CF

Energy above the relaxed shape: 0.617 eV

atom	x (Å)	y (Å)	z (Å)	Fx (eV/Å)	Fy (eV/Å)	Fz (eV/Å)
C1	0.613	3.184	1.380	-0.012	0.031	0.017
C2	0.399	2.025	0.759	0.056	0.091	-0.069
C3	1.478	1.059	0.377	0.006	-0.449	1.389
C4	1.305	-0.280	1.172	-0.828	-0.447	-10.238
C5	1.754	-1.540	0.375	-0.458	0.561	1.288
C6	0.272	-1.281	0.532	0.728	0.217	1.011
C7	-0.547	-0.994	-0.654	0.092	0.314	0.123
C8	-1.832	-1.333	-0.782	-0.037	-0.025	0.005
C9	-2.630	-1.008	-1.994	0.035	-0.004	-0.001
F10	-3.059	-2.180	-2.618	-0.008	-0.005	-0.006
H11	-0.203	3.843	1.642	0.000	-0.004	0.018
H12	1.614	3.504	1.641	-0.018	-0.006	-0.016
H13	-0.617	1.728	0.517	-0.003	-0.005	0.003
H14	1.487	0.927	-0.707	-0.052	-0.383	0.172
H15	2.451	1.469	0.650	0.017	0.138	-0.073
H16	1.384	-0.258	2.120	0.522	0.088	6.456
H17	2.156	-1.447	-0.625	0.087	0.300	0.136
H18	2.195	-2.324	0.971	-0.076	-0.184	-0.123
H19	-0.233	-1.858	1.295	-0.050	-0.207	-0.103
H20	-0.066	-0.475	-1.477	0.001	-0.010	-0.008
H21	-2.341	-1.865	0.013	-0.001	0.006	0.003
H22	-2.037	-0.446	-2.715	-0.011	-0.014	0.009
H23	-3.529	-0.443	-1.747	0.011	-0.004	0.004

Bond to hydrogen, length, relaxed length, force on H away from its neighbour:
C1–H11 1.081 1.081 0.002
C1–H12 1.083 1.083 -0.022
C2–H13 1.086 1.086 0.004
C3–H14 1.092 1.092 -0.125
C3–H15 1.091 1.091 0.049
C4–H16 0.952 1.081 6.477
C5–H17 1.082 1.082 -0.068
C5–H18 1.079 1.079 0.035
C6–H19 1.082 1.082 0.061
C7–H20 1.085 1.085 0.002
C8–H21 1.084 1.084 0.000
C9–H22 1.090 1.090 -0.019
C9–H23 1.090 1.090 -0.010